Conformers, computed (isolated molecules, atoms numbered as in the SMILES, hydrogens last, ±0.4 kJ/mol):

C=CN(C)CCc1ccccc1:

| conformer | shape | ΔE (kJ/mol) |
| --- | --- | --- |
| 1 | C1-C2-N3-C4 7°; C2-N3-C5-C6 -76°; N3-C5-C6-C7 -180°; C5-C6-C7-C8 90° | 0.0 |
| 2 | C1-C2-N3-C4 4°; C2-N3-C5-C6 -67°; N3-C5-C6-C7 -59°; C5-C6-C7-C8 102° | 0.1 |
| 3 | C1-C2-N3-C4 7°; C2-N3-C5-C6 -87°; N3-C5-C6-C7 62°; C5-C6-C7-C8 75° | 1.5 |
| 4 | C1-C2-N3-C4 157°; C2-N3-C5-C6 75°; N3-C5-C6-C7 -177°; C5-C6-C7-C8 87° | 3.2 |

c1ccc(NCc2[nH]cc3ccccc23)cc1:

| conformer | shape | ΔE (kJ/mol) |
| --- | --- | --- |
| 1 | C3-C4-N5-C6 -161°; C4-N5-C6-C7 -81°; N5-C6-C7-N8 -25° | 0.0 |
| 2 | C3-C4-N5-C6 -161°; C4-N5-C6-C7 -81°; N5-C6-C7-N8 -22° | 0.1 |
| 3 | C3-C4-N5-C6 35°; C4-N5-C6-C7 69°; N5-C6-C7-N8 -65° | 4.2 |
| 4 | C3-C4-N5-C6 18°; C4-N5-C6-C7 179°; N5-C6-C7-N8 50° | 4.7 |

N[C@@H](NS(=O)(=O)c1cncc2[nH]nnc12)[C@H]1CCCOC1:

| conformer | shape | ΔE (kJ/mol) |
| --- | --- | --- |
| 1 | H22-N1-C2-N3 -176°; N1-C2-N3-S4 -80°; C2-N3-S4-O5 145°; N3-S4-C7-C8 -117°; N1-C2-C16-C17 59°; C2 on C16 equatorial | 0.0 |
| 2 | H22-N1-C2-N3 -159°; N1-C2-N3-S4 -128°; C2-N3-S4-O5 -21°; N3-S4-C7-C8 130°; N1-C2-C16-C17 178°; C2 on C16 equatorial | 1.9 |
| 3 | H22-N1-C2-N3 64°; N1-C2-N3-S4 -77°; C2-N3-S4-O5 -39°; N3-S4-C7-C8 -138°; N1-C2-C16-C17 45°; C2 on C16 axial | 3.3 |
| 4 | H22-N1-C2-N3 -165°; N1-C2-N3-S4 -67°; C2-N3-S4-O5 -35°; N3-S4-C7-C8 -137°; N1-C2-C16-C17 -55°; C2 on C16 equatorial | 6.1 |
| 5 | H22-N1-C2-N3 178°; N1-C2-N3-S4 -121°; C2-N3-S4-O5 2°; N3-S4-C7-C8 125°; N1-C2-C16-C17 173°; hydrogen bond N1-H···N14 2.24 Å; hydrogen bond N3-H···O20 2.00 Å | 14.0 |

Fc1ccnc2c(O/C=N/c3ccccc3)cccc12:

| conformer | shape | ΔE (kJ/mol) |
| --- | --- | --- |
| 1 | C6-C7-O8-C9 -69°; C7-O8-C9-N10 -15°; C9-N10-C11-C12 131° | 0.0 |
| 2 | C6-C7-O8-C9 -72°; C7-O8-C9-N10 -9°; C9-N10-C11-C12 52° | 2.2 |
| 3 | C6-C7-O8-C9 -51°; C7-O8-C9-N10 171°; C9-N10-C11-C12 47° | 7.2 |
| 4 | C6-C7-O8-C9 53°; C7-O8-C9-N10 -169°; C9-N10-C11-C12 -129° | 9.5 |

CC(=O)Nc1cc(N(C)C)no1:

| conformer | shape | ΔE (kJ/mol) |
| --- | --- | --- |
| 1 | C1-C2-N4-C5 -177°; C2-N4-C5-C6 -1°; C6-C7-N8-C9 33° | 0.0 |
| 2 | C1-C2-N4-C5 -1°; C2-N4-C5-C6 2°; C6-C7-N8-C9 -171° | 11.3 |
| 3 | C1-C2-N4-C5 -4°; C2-N4-C5-C6 -157°; C6-C7-N8-C9 -34° | 14.1 |
| 4 | C1-C2-N4-C5 1°; C2-N4-C5-C6 179°; C6-C7-N8-C9 -170° | 14.1 |
| 5 | C1-C2-N4-C5 176°; C2-N4-C5-C6 -177°; C6-C7-N8-C9 171° | 29.4 |

O=[N+]([O-])CNCBr:

| conformer | shape | ΔE (kJ/mol) |
| --- | --- | --- |
| 1 | O1-N2-C4-N5 23°; N2-C4-N5-C6 -88°; C4-N5-C6-Br7 -65° | 0.0 |
| 2 | O1-N2-C4-N5 34°; N2-C4-N5-C6 172°; C4-N5-C6-Br7 62° | 3.0 |
| 3 | O1-N2-C4-N5 170°; N2-C4-N5-C6 -68°; C4-N5-C6-Br7 -80° | 3.6 |
| 4 | O1-N2-C4-N5 31°; N2-C4-N5-C6 -177°; C4-N5-C6-Br7 -77° | 25.0 |